Bond dissociation enthalpy by substituent (calculated, isolated molecules, 298.15 K, ±3 kJ/mol)

substituent: molecule | product | bond dissociation enthalpy (kJ/mol)
- dimethylamino: CN(C)N1CC(C(C)(C)C)CC1=O | CN(C)N1C[C](C(C)(C)C)CC1=O + [H] | 400.5
- methoxycarbonyl: COC(=O)N1CC(C(C)(C)C)CC1=O | COC(=O)N1C[C](C(C)(C)C)CC1=O + [H] | 401.5
- methylthio: CSN1CC(C(C)(C)C)CC1=O | CSN1C[C](C(C)(C)C)CC1=O + [H] | 401.6
- cyano: CC(C)(C)C1CC(=O)N(C#N)C1 | CC(C)(C)[C]1CC(=O)N(C#N)C1 + [H] | 401.9
- chloro: CC(C)(C)C1CC(=O)N(Cl)C1 | CC(C)(C)[C]1CC(=O)N(Cl)C1 + [H] | 403.8

- cyclopropyl: COC(=O)c1ccc2ccc(C3CC3)cc2n1 | COC(=O)c1ccc2[c]cc(C3CC3)cc2n1 + [H] | 472.0
- ethyl: CCc1ccc2ccc(C(=O)OC)nc2c1 | CCc1c[c]c2ccc(C(=O)OC)nc2c1 + [H] | 472.1
- hydroxymethyl: COC(=O)c1ccc2ccc(CO)cc2n1 | COC(=O)c1ccc2[c]cc(CO)cc2n1 + [H] | 472.4
- acetoxy: COC(=O)c1ccc2ccc(OC(C)=O)cc2n1 | COC(=O)c1ccc2[c]cc(OC(C)=O)cc2n1 + [H] | 474.2
- fluoro: COC(=O)c1ccc2ccc(F)cc2n1 | COC(=O)c1ccc2[c]cc(F)cc2n1 + [H] | 474.7